Calculated bond dissociation enthalpies (isolated molecules, 298.15 K, ±2 kJ/mol)

**NC1CC(C(=O)O)C(=O)O1**

bond: radicals formed, bond dissociation enthalpy (kJ/mol)
- O-H: NC1CC(C([O])=O)C(=O)O1 + [H], 470
- C-O: NC1CC([C]=O)C(=O)O1 + [OH], 468
- N-H: [NH]C1CC(C(=O)O)C(=O)O1 + [H], 442
- C-H: NC1[CH]C(C(=O)O)C(=O)O1 + [H], 421
- C-H: N[C]1CC(C(=O)O)C(=O)O1 + [H], 411
- C-N: [NH2] + O=C(O)C1C[CH]OC1=O, 390
- C-H: NC1C[C](C(=O)O)C(=O)O1 + [H], 377
- C-C: NC1C[CH]C(=O)O1 + O=[C]O, 362

**NC1CC(C(F)(F)F)C(=O)O1**

- C-F: NC1CC([C](F)F)C(=O)O1 + [F], 529
- N-H: [NH]C1CC(C(F)(F)F)C(=O)O1 + [H], 439
- C-H: NC1[CH]C(C(F)(F)F)C(=O)O1 + [H], 421
- C-H: NC1C[C](C(F)(F)F)C(=O)O1 + [H], 407
- C-H: N[C]1CC(C(F)(F)F)C(=O)O1 + [H], 404
- C-N: [NH2] + O=C1O[CH]CC1C(F)(F)F, 386
- C-C: NC1C[CH]C(=O)O1 + F[C](F)F, 383

**NC1CC(C(F)(F)F)OC1=O**

- C-F: NC1CC([C](F)F)OC1=O + [F], 531
- N-H: [NH]C1CC(C(F)(F)F)OC1=O + [H], 422
- C-H: NC1[CH]C(C(F)(F)F)OC1=O + [H], 421
- C-H: NC1C[C](C(F)(F)F)OC1=O + [H], 412
- C-C: NC1C[CH]OC1=O + F[C](F)F, 400
- C-N: [NH2] + O=C1[CH]CC(C(F)(F)F)O1, 341
- C-H: N[C]1CC(C(F)(F)F)OC1=O + [H], 336

**NC1CC(C2CC2)OC1=O**

- C-H: NC1CC(C2[CH]C2)OC1=O + [H], 456
- C-H: NC1CC([C]2CC2)OC1=O + [H], 451
- N-H: [NH]C1CC(C2CC2)OC1=O + [H], 421
- C-H: NC1[CH]C(C2CC2)OC1=O + [H], 421
- C-C: NC1C[CH]OC1=O + [CH]1CC1, 414
- C-H: NC1C[C](C2CC2)OC1=O + [H], 397
- C-N: [NH2] + O=C1[CH]CC(C2CC2)O1, 342
- C-H: N[C]1CC(C2CC2)OC1=O + [H], 340

**NC1CC(C=O)C(=O)O1**

- N-H: [NH]C1CC(C=O)C(=O)O1 + [H], 440
- C-H: NC1[CH]C(C=O)C(=O)O1 + [H], 423
- C-H: N[C]1CC(C=O)C(=O)O1 + [H], 406
- C-N: [NH2] + O=CC1C[CH]OC1=O, 388
- C-H: NC1CC([C]=O)C(=O)O1 + [H], 386
- C-H: NC1C[C](C=O)C(=O)O1 + [H], 371
- C-C: NC1C[CH]C(=O)O1 + [CH]=O, 326

**NC1CC(C=O)OC1=O**

- N-H: [NH]C1CC(C=O)OC1=O + [H], 425
- C-H: NC1[CH]C(C=O)OC1=O + [H], 419
- C-H: NC1CC([C]=O)OC1=O + [H], 381
- C-H: NC1C[C](C=O)OC1=O + [H], 354
- C-N: [NH2] + O=CC1C[CH]C(=O)O1, 342
- C-H: N[C]1CC(C=O)OC1=O + [H], 340
- C-C: NC1C[CH]OC1=O + [CH]=O, 334

**NC1CC(CO)C(=O)O1**

- O-H: NC1CC(C[O])C(=O)O1 + [H], 449
- N-H: [NH]C1CC(CO)C(=O)O1 + [H], 437
- C-H: NC1[CH]C(CO)C(=O)O1 + [H], 420
- C-O: [CH2]C1CC(N)OC1=O + [OH], 405
- C-H: N[C]1CC(CO)C(=O)O1 + [H], 404
- C-H: NC1CC([CH]O)C(=O)O1 + [H], 398
- C-H: NC1C[C](CO)C(=O)O1 + [H], 393
- C-N: [NH2] + O=C1O[CH]CC1CO, 387
- C-C: NC1C[CH]C(=O)O1 + [CH2]O, 353

**NC1CC(Cc2ccccc2)OC1=O**

- C-H: NC1CC(Cc2cc[c]cc2)OC1=O + [H], 473
- C-H: NC1CC(Cc2c[c]ccc2)OC1=O + [H], 472
- C-H: NC1CC(Cc2[c]cccc2)OC1=O + [H], 471
- C-C: [CH2]C1CC(N)C(=O)O1 + [c]1ccccc1, 439
- N-H: [NH]C1CC(Cc2ccccc2)OC1=O + [H], 419
- C-H: NC1[CH]C(Cc2ccccc2)OC1=O + [H], 413
- C-H: NC1C[C](Cc2ccccc2)OC1=O + [H], 404
- C-H: NC1CC([CH]c2ccccc2)OC1=O + [H], 381
- C-N: [NH2] + O=C1[CH]CC(Cc2ccccc2)O1, 342
- C-H: N[C]1CC(Cc2ccccc2)OC1=O + [H], 338
- C-C: NC1C[CH]OC1=O + [CH2]c1ccccc1, 330